# Enthalpies of homolysis of O=C(OCS)OCc1ccc(F)cc1 (calculated, gas phase, 298.15 K, ±2 kJ/mol)

bond  radicals formed                  enthalpy of homolysis (kJ/mol)
C-F   O=C(OCS)OCc1cc[c]cc1 + [F]       529.9
C-H   O=C(OCS)OCc1c[c]c(F)cc1 + [H]    482.6
C-H   O=C(OCS)OCc1[c]cc(F)cc1 + [H]    474.1
C-C   [CH2]OC(=O)OCS + Fc1cc[c]cc1     433.1
C-O   O=[C]OCS + [O]Cc1ccc(F)cc1       432.7
C-O   O=[C]OCc1ccc(F)cc1 + [O]CS       425.0
C-H   O=C(O[CH]S)OCc1ccc(F)cc1 + [H]   406.9
S-H   O=C(OC[S])OCc1ccc(F)cc1 + [H]    367.5
C-H   O=C(O[CH]c1ccc(F)cc1)OCS + [H]   365.5
C-O   [O]C(=O)OCc1ccc(F)cc1 + [CH2]S   350.5
C-O   [O]C(=O)OCS + [CH2]c1ccc(F)cc1   327.9
C-S   [CH2]OC(=O)OCc1ccc(F)cc1 + [SH]  313.8